**Computed electron affinities of radicals (gas phase, 298.15 K, ±0.5 kcal/mol)**

| radical | anion | electron affinity (kcal/mol) |
| --- | --- | --- |
| C=NOC(=O)[CH]P(C)C | C=NOC(=O)[CH-]P(C)C | 50.6 |
| C=NOC(=O)[CH]S | C=NOC(=O)[CH-]S | 42.8 |
| C=NOC(=O)C[S] | C=NOC(=O)C[S-] | 56.8 |
| C=NOC(=O)[CH]S(C)=O | C=NOC(=O)[CH-]S(C)=O | 63.3 |
| [CH2]S(=O)CC(=O)ON=C | C=NOC(=O)CS([CH2-])=O | 50.5 |